Reaction enthalpies from bond strengths (computed, gas phase, 298.15 K, bond dissociation enthalpies in kJ/mol, ±2 kJ/mol)

COC(=O)CC(=O)c1cccc(C(C)=O)c1 + N (ammonia) -> CC(=O)c1cccc(C(=O)CC(N)=O)c1 + CO (methanol): ΔH 7.2 kJ/mol
  broken: C-O in COC(=O)CC(=O)c1cccc(C(C)=O)c1 422.9, N-H in N (ammonia) 448.6
  formed: C-N in CC(=O)c1cccc(C(=O)CC(N)=O)c1 426.2, O-H in CO (methanol) 438.1

COP(C)(=O)OCCC(=O)O + Br (hydrogen bromide) -> O=C(O)CBr + COP(C)(=O)OC: ΔH 56.7 kJ/mol
  broken: C-C in COP(C)(=O)OCCC(=O)O 363.5, Br-H in Br (hydrogen bromide) 364.7
  formed: C-Br in O=C(O)CBr 259.6, C-H in COP(C)(=O)OC 411.9

CCCC(=O)OCC(=O)OC + ClCl (chlorine) -> Cl (hydrogen chloride) + CCC(Cl)C(=O)OCC(=O)OC: ΔH -112.7 kJ/mol
  broken: H-C in CCCC(=O)OCC(=O)OC 394.6, Cl-Cl in ClCl (chlorine) 242.0
  formed: H-Cl in Cl (hydrogen chloride) 431.1, C-Cl in CCC(Cl)C(=O)OCC(=O)OC 318.2